Calculated positions (Å) and forces (eV/Å, ±0.009), one bond to hydrogen stretched or pressed. Atoms in the order of the SMILES, hydrogens last

molecule	bond	relaxed length (Å)	length (Å)	force on H, away from its neighbour (eV/Å)	energy above the relaxed shape (eV)
CC(C)C(=O)/C=C\[C@@H](O)C#N	C3–H18	1.08	0.95	6.45	0.37

## CC(C)C(=O)/C=C\[C@@H](O)C#N

atom x y z Fx Fy Fz
C1 1.45 -1.54 1.58 -0.01 -0.02 -0.01
C2 0.27 -0.56 1.48 0.04 0.12 0.02
C3 -0.98 -1.13 2.12 1.62 5.21 2.77
C4 0.05 -0.24 0.02 0.03 0.03 0.06
O5 -0.84 -0.77 -0.62 -0.05 -0.04 -0.02
C6 0.99 0.73 -0.60 0.00 0.02 -0.04
C7 0.73 1.48 -1.67 0.02 -0.01 0.03
C8 -0.56 1.49 -2.48 -0.01 0.00 0.01
O9 -0.82 0.28 -3.13 0.00 0.02 -0.04
C10 -1.68 1.92 -1.61 -0.02 0.01 0.02
N11 -2.54 2.28 -0.93 0.03 -0.01 -0.02
H12 1.65 -1.76 2.63 0.01 0.00 0.00
H13 2.36 -1.15 1.13 -0.01 -0.01 0.00
H14 1.19 -2.48 1.08 0.01 0.00 0.00
H15 0.56 0.37 1.97 0.02 0.01 -0.01
H16 -1.82 -0.43 2.03 0.02 0.10 0.05
H17 -0.81 -1.33 3.17 0.02 0.09 0.04
H18 -1.24 -1.94 1.69 -1.71 -5.50 -2.91
H19 1.94 0.85 -0.10 0.01 0.00 0.00
H20 1.50 2.17 -2.01 -0.01 0.00 0.01
H21 -0.46 2.24 -3.26 0.00 0.00 -0.01
H22 -0.92 -0.38 -2.42 0.00 -0.02 0.03